Electron affinities of radicals, calculated (isolated molecules, 298.15 K, ±0.5 kcal/mol):

radical	anion	electron affinity (kcal/mol)
[O]Cc1csc(S)n1	[O-]Cc1csc(S)n1	53.3
OCc1csc([S])n1	OCc1csc([S-])n1	67.9